A relaxed molecule: computed positions (Å); atoms in the order of the SMILES, hydrogens last

| atom | x (Å) | y (Å) | z (Å) |
| --- | --- | --- | --- |
| C1 | -0.564 | 2.409 | 3.625 |
| C2 | 0.212 | 2.142 | 2.743 |
| C3 | 1.137 | 1.813 | 1.665 |
| C4 | 0.489 | 1.243 | 0.435 |
| C5 | -0.824 | 1.041 | 0.284 |
| C6 | -1.439 | 0.488 | -0.937 |
| O7 | -2.646 | 0.425 | -1.046 |
| C8 | -0.539 | 0.008 | -2.071 |
| C9 | 0.331 | -1.154 | -1.663 |
| O10 | 1.536 | -1.146 | -1.627 |
| O11 | -0.417 | -2.212 | -1.332 |
| C12 | 0.327 | -3.361 | -0.908 |
| H13 | -1.243 | 2.646 | 4.407 |
| H14 | 1.697 | 2.707 | 1.382 |
| H15 | 1.881 | 1.100 | 2.028 |
| H16 | 1.180 | 0.981 | -0.358 |
| H17 | -1.520 | 1.299 | 1.072 |
| H18 | 0.111 | 0.810 | -2.410 |
| H19 | -1.197 | -0.303 | -2.880 |
| H20 | 0.920 | -3.120 | -0.030 |
| H21 | -0.415 | -4.116 | -0.676 |
| H22 | 0.986 | -3.697 | -1.704 |

Bonds of each atom but hydrogen, with their lengths:
C1: C2 1.205, H13 1.062
C2: C1 1.205, C3 1.458
C3: C2 1.458, C4 1.503, H14 1.092, H15 1.093
C4: C3 1.503, C5 1.337, H16 1.084
C5: C4 1.337, C6 1.475, H17 1.083
C6: C5 1.475, O7 1.214, C8 1.525
O7: C6 1.214
C8: C6 1.525, C9 1.508, H18 1.087, H19 1.088
C9: C8 1.508, O10 1.206, O11 1.337
O10: C9 1.206
O11: C9 1.337, C12 1.433
C12: O11 1.433, H20 1.087, H21 1.084, H22 1.087

Double bonds: C4=C5, C6=O7, C9=O10
Triple bond: C1#C2

C4=C5 E: C3 and C6 on opposite sides

SMILES: C#CC/C=C/C(=O)CC(=O)OC